Conformers, computed (isolated molecules, atoms numbered as in the SMILES, hydrogens last, ±0.1 kcal/mol)

C[C@H]1CCN(Cc2ccccc2)C(=O)C1

conformer: shape, relative energy (kcal/mol)
1: C4-N5-C6-C7 -70°; N5-C6-C7-C8 -72°, 0.00
2: C4-N5-C6-C7 -67°; N5-C6-C7-C8 -60°, 0.05
3: C4-N5-C6-C7 77°; N5-C6-C7-C8 -114°, 0.08
4: C4-N5-C6-C7 69°; N5-C6-C7-C8 -110°, 0.44
5: C4-N5-C6-C7 68°; N5-C6-C7-C8 64°, 0.46

C[C@H]1CCN(N(C)C)C(=O)C1

1: C4-N5-N6-C7 -108°, 0.00
2: C4-N5-N6-C7 -129°, 3.41
3: C4-N5-N6-C7 118°, 3.53
4: C4-N5-N6-C7 -63°, 4.25
5: C4-N5-N6-C7 60°, 6.58

C[C@H]1CCN(S)C(=O)C1

1: C4-N5-S6-H18 -164°, 0.00
2: C4-N5-S6-H18 165°, 0.74
3: C4-N5-S6-H18 91°, 2.37
4: C4-N5-S6-H18 -173°, 3.75

C[C@H]1CCNC(=O)C1

1: differs in other angles, 0.00
2: differs in other angles, 0.85

CC[C@H]1CCN(Br)C(=O)C1

1: C1-C2-C3-C4 177°, 0.00
2: C1-C2-C3-C4 -59°, 0.87
3: C1-C2-C3-C4 61°, 3.03
4: C1-C2-C3-C4 177°, 3.42
5: C1-C2-C3-C4 -70°, 3.92

CC[C@H]1CCN(C#N)C(=O)C1

1: C1-C2-C3-C4 177°, 0.00
2: C1-C2-C3-C4 66°, 0.02
3: C1-C2-C3-C4 -59°, 0.85
4: C1-C2-C3-C4 60°, 2.44
5: C1-C2-C3-C4 61°, 2.45